Effects of one substituent, computed (isolated molecules, 298.15 K, from a machine-learned potential, ±0.5 kcal/mol)

Bond dissociation enthalpy

| substituent | molecule | product | bond dissociation enthalpy (kcal/mol) |
| --- | --- | --- | --- |
| ethynyl | C#Cc1cscc1C(C)=O | C#Cc1cs[c]c1C(C)=O + [H] | 118.5 |
| hydroxy | CC(=O)c1cscc1O | CC(=O)c1[c]scc1O + [H] | 117.2 |
| H | CC(=O)c1ccsc1 | CC(=O)c1[c]scc1 + [H] | 117.5 |
| nitro | CC(=O)c1cscc1[N+](=O)[O-] | CC(=O)c1[c]scc1[N+](=O)[O-] + [H] | 118.9 |
| carbamoyl | CC(=O)c1cscc1C(N)=O | CC(=O)c1[c]scc1C(N)=O + [H] | 116.0 |
| benzyl | CC(=O)c1cscc1Cc1ccccc1 | CC(=O)c1[c]scc1Cc1ccccc1 + [H] | 116.6 |
| cyclopropyl | CC(=O)c1cscc1C1CC1 | CC(=O)c1[c]scc1C1CC1 + [H] | 116.7 |
| aminomethyl | CC(=O)c1cscc1CN | CC(=O)c1[c]scc1CN + [H] | 116.8 |
| fluoro | CC(=O)c1cscc1F | CC(=O)c1[c]scc1F + [H] | 119.3 |
| formyl | CC(=O)c1cscc1C=O | CC(=O)c1[c]scc1C=O + [H] | 117.1 |
| acetoxy | CC(=O)Oc1cscc1C(C)=O | CC(=O)Oc1cs[c]c1C(C)=O + [H] | 117.1 |
| chloro | CC(=O)c1cscc1Cl | CC(=O)c1[c]scc1Cl + [H] | 117.9 |
| isopropyl | CC(=O)c1cscc1C(C)C | CC(=O)c1[c]scc1C(C)C + [H] | 116.7 |
| phenyl | CC(=O)c1cscc1-c1ccccc1 | CC(=O)c1[c]scc1-c1ccccc1 + [H] | 117.1 |
| methylsulfonyl | CC(=O)c1cscc1S(C)(=O)=O | CC(=O)c1[c]scc1S(C)(=O)=O + [H] | 117.2 |
| methylthio | CSc1cscc1C(C)=O | CSc1cs[c]c1C(C)=O + [H] | 115.9 |
| methoxy | COc1cscc1C(C)=O | COc1cs[c]c1C(C)=O + [H] | 119.3 |
| methoxycarbonyl | COC(=O)c1cscc1C(C)=O | COC(=O)c1cs[c]c1C(C)=O + [H] | 118.7 |
| trifluoromethyl | CC(=O)c1cscc1C(F)(F)F | CC(=O)c1[c]scc1C(F)(F)F + [H] | 117.6 |
| bromo | CC(=O)c1cscc1Br | CC(=O)c1[c]scc1Br + [H] | 117.3 |

| substituent | molecule | product | bond dissociation enthalpy (kcal/mol) |
| --- | --- | --- | --- |
| H | CCCCCN | [CH2]CCCCN + [H] | 101.5 |
| phosphono | NCCCCCP(=O)(O)O | NCCCC[CH]P(=O)(O)O + [H] | 96.8 |
| isopropyl | CC(C)CCCCCN | CC(C)[CH]CCCCN + [H] | 99.0 |
| sulfooxy | NCCCCCOS(=O)(=O)O | NCCCC[CH]OS(=O)(=O)O + [H] | 93.2 |
| methoxy | COCCCCCN | CO[CH]CCCCN + [H] | 95.2 |
| fluoro | NCCCCCF | NCCCC[CH]F + [H] | 99.5 |
| mercapto | NCCCCCS | NCCCC[CH]S + [H] | 94.0 |
| acetyl | CC(=O)CCCCCN | CC(=O)[CH]CCCCN + [H] | 91.8 |
| hydroxy | NCCCCCO | NCCCC[CH]O + [H] | 92.7 |
| amino | NCCCCCN | N[CH]CCCCN + [H] | 92.3 |
| carbamoyl | NCCCCCC(N)=O | NCCCC[CH]C(N)=O + [H] | 95.5 |
| chloro | NCCCCCCl | NCCCC[CH]Cl + [H] | 97.6 |
| nitro | NCCCCC[N+](=O)[O-] | NCCCC[CH][N+](=O)[O-] + [H] | 96.9 |
| methylsulfonyl | CS(=O)(=O)CCCCCN | CS(=O)(=O)[CH]CCCCN + [H] | 100.7 |
| formyl | NCCCCCC=O | NCCCC[CH]C=O + [H] | 90.2 |
| cyclopropyl | NCCCCCC1CC1 | NCCCC[CH]C1CC1 + [H] | 97.0 |
| aminomethyl | NCCCCCCN | NC[CH]CCCCN + [H] | 99.5 |
| bromo | NCCCCCBr | NCCCC[CH]Br + [H] | 98.5 |
| ethynyl | C#CCCCCCN | C#C[CH]CCCCN + [H] | 89.0 |
| phenyl | NCCCCCc1ccccc1 | NCCCC[CH]c1ccccc1 + [H] | 88.3 |

Deprotonation enthalpy

| substituent | molecule | product | deprotonation enthalpy (kcal/mol) |
| --- | --- | --- | --- |
| methoxy | COC(=O)CCC(=O)S(C)(=O)=O | COC(=O)C[CH-]C(=O)S(C)(=O)=O | 337.2 |
| dimethylamino | CN(C)C(=O)CCC(=O)S(C)(=O)=O | CN(C)C(=O)C[CH-]C(=O)S(C)(=O)=O | 338.6 |
| H | CS(=O)(=O)C(=O)CCC=O | CS(=O)(=O)C(=O)[CH-]CC=O | 332.6 |
| cyclobutyl | CS(=O)(=O)C(=O)CCC(=O)C1CCC1 | CS(=O)(=O)C(=O)[CH-]CC(=O)C1CCC1 | 332.0 |
| cyanomethyl | CS(=O)(=O)C(=O)CCC(=O)CC#N | CS(=O)(=O)C(=O)[CH-]CC(=O)CC#N | 326.0 |
| carboxy | CS(=O)(=O)C(=O)CCC(=O)C(=O)O | CS(=O)(=O)C(=O)[CH-]CC(=O)C(=O)O | 332.1 |